**Electron affinities of radicals (computed, isolated molecules, 298.15 K, from a machine-learned potential, ±2 kJ/mol)**

| radical | anion | electron affinity (kJ/mol) |
| --- | --- | --- |
| [NH]CCSc1nn[nH]n1 | [NH-]CCSc1nn[nH]n1 | 116 |
| NCCSC1=N[N]N=N1 | NCCSc1nn[n-]n1 | 363 |